Conformers of O=S(=O)(c1nccnn1)c1nc(O)cnc1CO (calculated, gas phase, atoms numbered as in the SMILES, hydrogens last, from a machine-learned potential, ±0.4 kJ/mol)

conformer	shape	relative energy (kJ/mol)
1	O1-S2-C4-N5 -98°; O1-S2-C10-N11 -10°; N11-C12-O13-H21 -1°; N15-C16-C17-O18 -139°; C16-C17-O18-H25 -94°; hydrogen bond O18-H···O3 2.07 Å	0.0
2	O1-S2-C4-N5 -103°; O1-S2-C10-N11 -170°; N11-C12-O13-H21 -2°; N15-C16-C17-O18 -117°; C16-C17-O18-H25 -85°; hydrogen bond O18-H···O1 2.03 Å	1.5
3	O1-S2-C4-N5 -162°; O1-S2-C10-N11 57°; N11-C12-O13-H21 -3°; N15-C16-C17-O18 -118°; C16-C17-O18-H25 -86°; hydrogen bond O18-H···O3 2.04 Å	3.8
4	O1-S2-C4-N5 -52°; O1-S2-C10-N11 -24°; N11-C12-O13-H21 1°; N15-C16-C17-O18 -11°; C16-C17-O18-H25 14°; hydrogen bond O18-H···N15 1.99 Å	4.0
5	O1-S2-C4-N5 -159°; O1-S2-C10-N11 36°; N11-C12-O13-H21 -2°; N15-C16-C17-O18 16°; C16-C17-O18-H25 -23°; hydrogen bond O18-H···N15 2.03 Å	7.0